# Calculated bonds broken and formed (gas phase, 298.15 K, bond dissociation enthalpies in kJ/mol, ±2 kJ/mol)

CC(=O)NC(C)(C)C + BrBr (bromine) → CC(=O)NC(C)(C)Br + CBr (bromomethane)
Broken: C-C in CC(=O)NC(C)(C)C 355, Br-Br in BrBr (bromine) 192
Formed: C-Br in CC(=O)NC(C)(C)Br 276, C-Br in CBr (bromomethane) 294
ΔH = 547 - 570 = -23 kJ/mol

CC(=O)NC(C)(C)CBr + Br (hydrogen bromide) → BrBr (bromine) + CC(=O)NC(C)(C)C
Broken: Br-C in CC(=O)NC(C)(C)CBr 309, Br-H in Br (hydrogen bromide) 365
Formed: Br-Br in BrBr (bromine) 192, C-H in CC(=O)NC(C)(C)C 432
ΔH = 674 - 624 = 50 kJ/mol

CC(=O)NC(C)(C)CCc1ccccc1 + Br (hydrogen bromide) → CC(=O)NC(C)(C)CBr + Cc1ccccc1 (toluene)
Broken: C-C in CC(=O)NC(C)(C)CCc1ccccc1 334, Br-H in Br (hydrogen bromide) 365
Formed: C-Br in CC(=O)NC(C)(C)CBr 309, C-H in Cc1ccccc1 (toluene) 375
ΔH = 699 - 684 = 15 kJ/mol

CC(=O)NC(C)(C)CF + Cl (hydrogen chloride) → CC(C)(CF)NC(=O)CCl + [H][H] (hydrogen)
Broken: C-H in CC(=O)NC(C)(C)CF 412, Cl-H in Cl (hydrogen chloride) 431
Formed: C-Cl in CC(C)(CF)NC(=O)CCl 336, H-H in [H][H] (hydrogen) 435
ΔH = 843 - 771 = 72 kJ/mol

CC(=O)NC(C)(C)CS + Br (hydrogen bromide) → CBr (bromomethane) + CC(=O)NC(C)CS
Broken: C-C in CC(=O)NC(C)(C)CS 347, Br-H in Br (hydrogen bromide) 365
Formed: C-Br in CBr (bromomethane) 294, C-H in CC(=O)NC(C)CS 387
ΔH = 712 - 681 = 31 kJ/mol

CC(=O)NC(C)(C)C[N+](=O)[O-] + C (methane) → CC(C)=O (acetone) + CC(C)(N)C[N+](=O)[O-]
Broken: C-N in CC(=O)NC(C)(C)C[N+](=O)[O-] 406, C-H in C (methane) 438
Formed: C-C in CC(C)=O (acetone) 352, N-H in CC(C)(N)C[N+](=O)[O-] 427
ΔH = 844 - 779 = 65 kJ/mol